Bond strengths (computed, gas phase, 298.15 K, some bonds left out, machine-learned potential, ±0.019 eV)

[N-]=[N+]=NC=CS:

| bond | radicals formed | bond dissociation enthalpy (eV) |
| --- | --- | --- |
| S-H | [N-]=[N+]=NC=C[S] + [H] (hydrogen atom) | 3.370 |
| C-N | [N]=[N+]=[N-] + [CH]=CS | 3.784 |
| C-S | [CH]=CN=[N+]=[N-] + [SH] (sulfanyl radical) | 3.871 |
| C-H | [N-]=[N+]=NC=[C]S + [H] (hydrogen atom) | 4.683 |
| C-H | [N-]=[N+]=N[C]=CS + [H] (hydrogen atom) | 4.760 |

COC(=S)CCCl:

| bond | radicals formed | bond dissociation enthalpy (eV) |
| --- | --- | --- |
| C-O | [CH3] (methyl radical) + [O]C(=S)CCCl | 2.757 |
| C-C | [CH2]C(=S)OC + [CH2]Cl | 3.368 |
| C-Cl | [CH2]CC(=S)OC + [Cl] (chlorine atom) | 3.684 |
| C-H | COC(=S)[CH]CCl + [H] (hydrogen atom) | 3.857 |
| C-C | CO[C]=S + [CH2]CCl | 3.858 |
| C-O | C[O] (methoxy radical) + S=[C]CCCl | 4.125 |
| C-H | COC(=S)C[CH]Cl + [H] (hydrogen atom) | 4.262 |
| C-H | [CH2]OC(=S)CCCl + [H] (hydrogen atom) | 4.322 |

CC(=[N+]=[N-])C(C)(C)C:

| bond | radicals formed | bond dissociation enthalpy (eV) |
| --- | --- | --- |
| C-C | C[C](C)C(C)=[N+]=[N-] + [CH3] (methyl radical) | 2.613 |
| C-H | [CH2]C(=[N+]=[N-])C(C)(C)C + [H] (hydrogen atom) | 3.137 |
| C-C | [CH3] (methyl radical) + CC(C)(C)[C]=[N+]=[N-] | 3.679 |
| C-H | [CH2]C(C)(C)C(C)=[N+]=[N-] + [H] (hydrogen atom) | 4.410 |

O=S(=O)(O)CCF:

| bond | radicals formed | bond dissociation enthalpy (eV) |
| --- | --- | --- |
| C-S | O=[S](=O)O + [CH2]CF | 3.421 |
| O-S | O=[S](=O)CCF + [OH] (hydroxyl radical) | 3.953 |
| C-C | [CH2]S(=O)(=O)O + [CH2]F | 4.098 |
| C-H | O=S(=O)(O)C[CH]F + [H] (hydrogen atom) | 4.336 |
| C-H | O=S(=O)(O)[CH]CF + [H] (hydrogen atom) | 4.470 |
| O-H | [O]S(=O)(=O)CCF + [H] (hydrogen atom) | 4.782 |
| C-F | [CH2]CS(=O)(=O)O + [F] (fluorine atom) | 4.866 |

C#CC1NC1C=O:

| bond | radicals formed | bond dissociation enthalpy (eV) |
| --- | --- | --- |
| C-C | C#CC1[CH]N1 + [CH]=O (formyl radical) | 3.898 |
| C-H | C#CC1NC1[C]=O + [H] (hydrogen atom) | 3.966 |
| C-H | C#C[C]1NC1C=O + [H] (hydrogen atom) | 4.240 |
| N-H | C#CC1[N]C1C=O + [H] (hydrogen atom) | 4.252 |
| C-H | C#CC1N[C]1C=O + [H] (hydrogen atom) | 4.314 |
| C-C | [C]#C + O=CC1[CH]N1 | 5.587 |
| C-H | [C]#CC1NC1C=O + [H] (hydrogen atom) | 5.797 |

O=C=NCCCl:

| bond | radicals formed | bond dissociation enthalpy (eV) |
| --- | --- | --- |
| C-C | [CH2]N=C=O + [CH2]Cl | 3.578 |
| C-Cl | [CH2]CN=C=O + [Cl] (chlorine atom) | 3.700 |
| C-N | [N]=C=O + [CH2]CCl | 3.948 |
| C-H | O=C=N[CH]CCl + [H] (hydrogen atom) | 4.011 |
| C-H | O=C=NC[CH]Cl + [H] (hydrogen atom) | 4.283 |

Oc1ccn[nH]1:

| bond | radicals formed | bond dissociation enthalpy (eV) |
| --- | --- | --- |
| O-H | [O]c1ccn[nH]1 + [H] (hydrogen atom) | 3.307 |
| N-H | OC1=CC=N[N]1 + [H] (hydrogen atom) | 4.115 |
| C-O | [OH] (hydroxyl radical) + [c]1ccn[nH]1 | 5.014 |
| C-H | Oc1c[c]n[nH]1 + [H] (hydrogen atom) | 5.056 |
| C-H | Oc1[c]cn[nH]1 + [H] (hydrogen atom) | 5.244 |

C=Cc1cccc(S)n1:

| bond | radicals formed | bond dissociation enthalpy (eV) |
| --- | --- | --- |
| C-S | C=Cc1ccc[c]n1 + [SH] (sulfanyl radical) | 3.668 |
| S-H | C=Cc1cccc([S])n1 + [H] (hydrogen atom) | 3.737 |
| C-H | C=[C]c1cccc(S)n1 + [H] (hydrogen atom) | 4.596 |
| C-H | [CH]=Cc1cccc(S)n1 + [H] (hydrogen atom) | 4.840 |
| C-H | C=Cc1c[c]cc(S)n1 + [H] (hydrogen atom) | 4.868 |
| C-C | [CH]=C (vinyl radical) + Sc1ccc[c]n1 | 4.909 |
| C-H | C=Cc1[c]ccc(S)n1 + [H] (hydrogen atom) | 4.939 |
| C-H | C=Cc1cc[c]c(S)n1 + [H] (hydrogen atom) | 4.943 |